**Computed geometry (isolated molecules, Å, at the energy minimum)**

27
C9H16FN
H 0.4654 3.2133 -1.1136
H 1.5554 1.9855 -1.7628
H -2.7024 -3.7288 -2.2956
C -1.1195 -2.5181 -0.4123
C 1.1499 1.7704 0.3596
H -0.0044 3.2994 1.3853
H 0.7567 2.1274 2.4648
F -0.7517 -2.4908 -1.7681
C -3.0669 -3.8150 -1.2834
H -0.9883 1.4267 -0.0511
H 0.8033 -1.0116 0.4280
C 2.4127 0.9583 0.6246
H -3.9906 -4.3482 -1.1152
C 1.3544 2.6187 -0.8989
C -2.3978 -3.2821 -0.2657
H 2.3215 0.3673 1.5366
H -0.2949 -3.0232 0.0941
H 1.7332 3.3841 1.6893
C 0.8934 2.7016 1.5486
H -2.7586 -3.3696 0.7508
H 2.1946 3.3026 -0.7675
N -1.2456 -1.2199 0.1247
H 3.2627 1.6305 0.7444
H -2.0628 -0.7269 -0.2025
H 2.6320 0.2849 -0.2045
C -0.0615 0.8974 0.1593
C -0.0903 -0.4338 0.2313
SMILES: C=C[C@@H](F)N/C=C/C(C)(C)C